# Calculated enthalpies of isomers (isolated molecules, 298.15 K)

## C17H21NO2S (±4 kJ/mol)

isomer,ΔH relative to the lowest isomer listed (kJ/mol)
O=C(O)[C@H]1C[C@H]2C[C@@H]3S[C@H](CNc4ccccc4)C[C@]23C1,0.0
Cc1cc(S[C@H](O)c2ccccc2)ccc1OCCCN,46.2

## C6H8O2 (±0.8 kJ/mol)

isomer,ΔH relative to the lowest isomer listed (kJ/mol)
O=CC/C=C/[C@H]1CO1,0.0
O=CC/C=C\[C@H]1CO1,5.5

## C10H9F3O2 (±1 kJ/mol)

isomer,ΔH relative to the lowest isomer listed (kJ/mol)
COc1ccc([C@H]2O[C@@H]2C(F)(F)F)cc1,0.0
COc1ccc([C@H]2O[C@H]2C(F)(F)F)cc1,12.2